Computed positions (Å) and forces (eV/Å, ±0.009), a distorted molecule. Atoms in the order of the SMILES, hydrogens last

CC=O (acetaldehyde):

Energy above the relaxed shape: 0.106 eV

7
positions, forces
C 0.278 -0.539 0.271 -0.929 -1.289 -2.171
C -0.305 0.691 -0.331 -0.909 1.220 0.777
O -0.611 0.869 -1.488 0.371 -0.377 0.336
H 1.209 -0.314 0.718 0.999 0.147 0.535
H -0.400 -0.973 1.014 0.122 0.210 -0.093
H 0.393 -1.248 -0.597 0.133 0.407 1.128
H -0.525 1.502 0.426 0.214 -0.317 -0.511

Bond to hydrogen, length, relaxed length, force on H away from its neighbour:
C1–H4 1.057 1.091 1.137
C1–H5 1.095 1.090 -0.222
C1–H6 1.127 1.085 -1.112
C2–H7 1.131 1.104 -0.611